# Computed bond lengths and angles (isolated molecules, atoms numbered as in the SMILES, hydrogens last)

## C#C[C@@H]1NC[C@]2(O)CNCO[C@@]23CN[C@@H](B(O)O)C[C@H]13

| bond | length (Å) |
| --- | --- |
| C1#C2 | 1.205 |
| C2-C3 | 1.470 |
| C3-N4 | 1.463 |
| N4-C5 | 1.453 |
| C5-C6 | 1.530 |
| C6-O7 | 1.425 |
| C6-C8 | 1.527 |
| C8-N9 | 1.456 |
| N9-C10 | 1.434 |
| C10-O11 | 1.424 |
| O11-C12 | 1.433 |
| C12-C13 | 1.554 |
| C13-N14 | 1.463 |
| N14-C15 | 1.473 |
| C15-B16 | 1.580 |
| B16-O17 | 1.360 |
| B16-O18 | 1.360 |
| C15-C19 | 1.538 |
| C19-C20 | 1.531 |
| C20-C3 | 1.541 |
| C12-C6 | 1.554 |
| C20-C12 | 1.532 |

| angle | value (degrees) |
| --- | --- |
| C1-C2-C3 | 177.7 |
| C2-C3-N4 | 109.1 |
| C2-C3-C20 | 113.8 |
| N4-C3-C20 | 112.9 |
| C3-N4-C5 | 111.6 |
| N4-C5-C6 | 114.6 |
| C5-C6-O7 | 109.7 |
| C5-C6-C8 | 110.3 |
| C5-C6-C12 | 110.6 |
| O7-C6-C8 | 105.5 |
| O7-C6-C12 | 111.2 |
| C8-C6-C12 | 109.5 |
| C6-C8-N9 | 112.7 |
| C8-N9-C10 | 110.8 |

## C#C[C@@H]1NCC[C@]1(C=C)S(N)(=O)=O

| bond | length (Å) |
| --- | --- |
| C1#C2 | 1.206 |
| C2-C3 | 1.461 |
| C3-N4 | 1.456 |
| N4-C5 | 1.464 |
| C5-C6 | 1.546 |
| C6-C7 | 1.553 |
| C7-C8 | 1.499 |
| C8=C9 | 1.333 |
| C7-S10 | 1.815 |
| S10-N11 | 1.627 |
| S10=O12 | 1.427 |
| S10=O13 | 1.430 |
| C7-C3 | 1.563 |

| angle | value (degrees) |
| --- | --- |
| C1-C2-C3 | 177.6 |
| C2-C3-N4 | 111.9 |
| C2-C3-C7 | 118.2 |
| N4-C3-C7 | 106.8 |
| C3-N4-C5 | 103.5 |
| N4-C5-C6 | 107.8 |
| C5-C6-C7 | 105.3 |
| C6-C7-C8 | 112.8 |
| C6-C7-S10 | 106.2 |
| C6-C7-C3 | 101.6 |
| C8-C7-S10 | 107.7 |
| C8-C7-C3 | 115.8 |
| S10-C7-C3 | 112.3 |
| C7-C8-C9 | 125.2 |

## C#C[C@@H]1NCC[C@@H]1C=O

| bond | length (Å) |
| --- | --- |
| C1#C2 | 1.206 |
| C2-C3 | 1.475 |
| C3-N4 | 1.460 |
| N4-C5 | 1.467 |
| C5-C6 | 1.533 |
| C6-C7 | 1.537 |
| C7-C8 | 1.507 |
| C8=O9 | 1.206 |
| C7-C3 | 1.548 |

| angle | value (degrees) |
| --- | --- |
| C1-C2-C3 | 178.6 |
| C2-C3-N4 | 113.5 |
| C2-C3-C7 | 111.4 |
| N4-C3-C7 | 101.2 |
| C3-N4-C5 | 105.1 |
| N4-C5-C6 | 103.2 |
| C5-C6-C7 | 104.7 |
| C6-C7-C8 | 115.4 |
| C6-C7-C3 | 104.8 |
| C8-C7-C3 | 112.7 |
| C7-C8-O9 | 124.6 |